# Tautomeric equilibria, computed (isolated molecules, 298.15 K, machine-learned potential, ±0.02 eV)

tautomer A: tautomer B | ΔH (A to B) (eV) | ΔG (A to B) (eV) | B at equilibrium (%)
CC(=O)Nc1ncc(C=O)cn1: C=C(O)Nc1ncc(C=O)cn1 | 0.726 | 0.751 | <1
CC(=O)Nc1ncc(C=O)cn1: CC(=O)N=C1N=CC(=CO)C=N1 | 1.586 | 1.568 | <1
CC(=O)Nc1ncc(C=O)cn1: CC(=O)N=C1N=CC(C=O)C=N1 | 1.756 | 1.721 | <1
CC(=O)Nc1ncc(C=O)cn1: C=C(O)N=c1ncc(C=O)c[nH]1 | 1.356 | 1.383 | <1
CC(=O)Nc1ncc(CO)cn1: CC(O)=Nc1ncc(CO)cn1 | 0.344 | 0.356 | <1
CC(=O)Nc1ncc(CO)cn1: CC(=O)N=c1ncc(CO)c[nH]1 | 0.481 | 0.486 | <1
CC(=O)Nc1ncc(CO)cn1: C=C(O)Nc1ncc(CO)cn1 | 0.750 | 0.775 | <1
CC(=O)Nc1ncc(CO)cn1: C=C(O)N=c1ncc(CO)c[nH]1 | 1.444 | 1.471 | <1
CC(=O)Nc1ncc(Cc2ccccc2)cn1: C=C(O)N=c1ncc(Cc2ccccc2)c[nH]1 | 1.448 | 1.465 | <1
CC(=O)Nc1ncc(Cc2ccccc2)cn1: C=C(O)Nc1ncc(Cc2ccccc2)cn1 | 0.759 | 0.779 | <1
CC(=O)Nc1ncc(Cc2ccccc2)cn1: CC(O)=Nc1ncc(Cc2ccccc2)cn1 | 0.340 | 0.351 | <1
CC(=O)Nc1ncc(Cc2ccccc2)cn1: CC(=O)N=c1ncc(Cc2ccccc2)c[nH]1 | 0.485 | 0.487 | <1
CC(=O)Nc1ncc(F)cn1: CC(O)=Nc1ncc(F)cn1 | 0.332 | 0.345 | <1
CC(=O)Nc1ncc(F)cn1: C=C(O)Nc1ncc(F)cn1 | 0.784 | 0.803 | <1
CC(=O)Nc1ncc(F)cn1: CC(=O)N=c1ncc(F)c[nH]1 | 0.562 | 0.563 | <1
CC(=O)Nc1ncc(F)cn1: C=C(O)N=c1ncc(F)c[nH]1 | 1.602 | 1.618 | <1
CC(=O)Nc1ncc(O)cn1: C=C(O)N=C1N=CC(=O)CN1 | 1.754 | 1.775 | <1
CC(=O)Nc1ncc(O)cn1: C=C(O)N=c1ncc(O)c[nH]1 | 1.625 | 1.630 | <1
CC(=O)Nc1ncc(O)cn1: C=C(O)NC1=NCC(=O)C=N1 | 1.531 | 1.534 | <1
CC(=O)Nc1ncc(O)cn1: C=C(O)Nc1ncc(O)cn1 | 0.792 | 0.808 | <1
CC(=O)Nc1ncc(OC(C)=O)cn1: C=C(O)N=c1ncc(OC(C)=O)c[nH]1 | 1.540 | 1.557 | <1
CC(=O)Nc1ncc(OC(C)=O)cn1: CC(=O)Oc1cnc(N=C(C)O)nc1 | 0.335 | 0.350 | <1
CC(=O)Nc1ncc(OC(C)=O)cn1: CC(=O)N=c1ncc(OC(C)=O)c[nH]1 | 0.531 | 0.534 | <1
CC(=O)Nc1ncc(OC(C)=O)cn1: C=C(O)Oc1cnc(=NC(C)=O)[nH]c1 | 1.609 | 1.631 | <1
CC(=O)Oc1cnc(Br)nc1: C=C(O)Oc1cnc(Br)nc1 | 1.122 | 1.148 | <1
CC(=O)Oc1cnc(C#N)nc1: C=C(O)Oc1cnc(C#N)nc1 | 1.116 | 1.140 | <1
CC(=O)Oc1cnc(C(=O)O)nc1: C=C(O)Oc1cnc(C(=O)O)nc1 | 1.104 | 1.131 | <1
CC(=O)Oc1cnc(C(C)(C)C)nc1: C=C(O)Oc1cnc(C(C)(C)C)nc1 | 1.139 | 1.167 | <1
CC(=O)Oc1cnc(C)nc1: C=C1N=CC(OC(=C)O)=CN1 | 2.186 | 2.220 | <1
CC(=O)Oc1cnc(C)nc1: C=C1N=CC(OC(C)=O)=CN1 | 1.131 | 1.148 | <1
CC(=O)Oc1cnc(C)nc1: C=C(O)Oc1cnc(C)nc1 | 1.136 | 1.163 | <1
CC(=O)Oc1cnc(C=O)nc1: C=C(O)Oc1cnc(C=O)nc1 | 1.094 | 1.105 | <1